Vibrations, computed (isolated molecules, harmonic)

COC(=O)C(COC(F)(F)F)(OC)OC, C7H11F3O5:

Harmonic vibrations (cm^-1): 15, 25, 45, 83, 96, 110, 125, 149, 159, 167, 181, 199, 220, 249, 308, 330, 360, 372, 393, 441, 456, 484, 595, 625, 630, 674, 709, 799, 830, 896, 920, 1020, 1032, 1084, 1107, 1137, 1173, 1183, 1185, 1188, 1191, 1202, 1224, 1230, 1256, 1273, 1294, 1327, 1376, 1426, 1472, 1479, 1482, 1497, 1505, 1507, 1508, 1512, 1517, 1529, 1796, 3029, 3035, 3067, 3094, 3106, 3108, 3151, 3156, 3161, 3164, 3186
Zero-point energy: 122.4 kcal/mol
Entropy at 298.15 K (vibrations below 60 cm^-1 counted as 60): 540.1 J/(mol K)
Rotational constants (GHz): 0.873, 0.390, 0.336

CS[C@@H]1CCSCS1, C5H10S3:

Harmonic vibrations (cm^-1): 63, 87, 149, 166, 205, 233, 257, 318, 339, 391, 461, 654, 696, 701, 736, 768, 789, 813, 924, 953, 980, 982, 1031, 1077, 1147, 1173, 1185, 1217, 1251, 1295, 1330, 1358, 1377, 1433, 1469, 1472, 1475, 1491, 3022, 3030, 3036, 3047, 3048, 3094, 3108, 3128, 3138, 3153
Zero-point energy: 90.4 kcal/mol
Entropy at 298.15 K (vibrations below 60 cm^-1 counted as 60): 406.8 J/(mol K)
Rotational constants (GHz): 2.575, 0.757, 0.629

CO/C=N/OC(=O)CC(=O)OC, C6H9NO5:

Harmonic vibrations (cm^-1): 34, 48, 68, 91, 105, 126, 156, 194, 203, 261, 279, 313, 365, 402, 405, 508, 534, 593, 626, 722, 789, 864, 906, 956, 976, 982, 1031, 1071, 1179, 1181, 1186, 1219, 1220, 1262, 1302, 1327, 1328, 1371, 1453, 1478, 1481, 1496, 1497, 1503, 1507, 1692, 1802, 1838, 3059, 3064, 3094, 3140, 3146, 3158, 3183, 3186, 3196
Zero-point energy: 100.3 kcal/mol
Entropy at 298.15 K (vibrations below 60 cm^-1 counted as 60): 475.6 J/(mol K)
Rotational constants (GHz): 1.072, 0.783, 0.556